Distorted molecules, calculated positions (Å), relaxed positions (Å), forces (meV/Å, ±9) and work on the way back, half of force times distance (meV). Atoms in the order of the SMILES, hydrogens last

**OCCc1ncccc1Cl**

atom	x (Å)	y (Å)	z (Å)	x0 (Å)	y0 (Å)	z0 (Å)	Fx (meV/Å)	Fy (meV/Å)	Fz (meV/Å)	work (meV)
O1	1.742	-0.187	2.082	1.812	-0.174	2.243	8607	-4222	1914	428
C2	0.972	-1.166	1.861	0.910	-1.220	1.951	-6114	-4711	-402	299
C3	0.727	-1.469	0.370	0.702	-1.416	0.460	-1607	2259	-368	63
C4	-0.004	-0.217	-0.317	0.019	-0.256	-0.211	3041	-3532	6690	458
N5	-0.140	0.840	0.522	-0.153	0.868	0.494	349	-1542	-1943	3
C6	-0.709	1.780	-0.149	-0.769	1.909	-0.073	-2234	6602	2740	597
C7	-1.204	1.900	-1.428	-1.246	1.894	-1.372	905	-3310	694	10
C8	-1.093	0.689	-2.099	-1.068	0.742	-2.126	-1044	3901	1045	76
C9	-0.549	-0.352	-1.489	-0.427	-0.333	-1.535	593	-1716	-3149	92
Cl10	-0.183	-1.701	-2.494	-0.184	-1.779	-2.450	-98	-756	-91	28
H11	1.446	0.596	2.054	1.373	0.624	1.930	-3997	8428	-666	305
H12	1.430	-2.125	2.190	1.340	-2.128	2.371	-341	644	566	66
H13	-0.114	-0.989	2.428	-0.054	-1.049	2.438	2350	-912	-1339	91
H14	1.690	-1.568	-0.110	1.668	-1.585	-0.022	215	-433	-230	-9
H15	0.069	-2.340	0.238	0.110	-2.318	0.286	533	104	-19	12
H16	-0.944	2.726	0.479	-0.878	2.788	0.548	657	-1404	-778	-49
H17	-1.763	2.729	-1.716	-1.740	2.761	-1.788	-444	1186	-684	38
H18	-1.397	0.665	-3.041	-1.415	0.670	-3.146	-1372	-583	-3978	220

Sum of the work: 2729 meV. Energy above the relaxed shape: 2851 meV

**C[S@@](=O)[C@H]1C[C@@H]1/C=C\c1cccs1**

atom	x (Å)	y (Å)	z (Å)	x0 (Å)	y0 (Å)	z0 (Å)	Fx (meV/Å)	Fy (meV/Å)	Fz (meV/Å)	work (meV)
C1	-2.236	1.357	-1.400	-2.236	1.357	-1.400	127	-18	-345	0
S2	-1.455	2.835	-0.749	-1.455	2.835	-0.749	2447	-61	-14920	0
O3	-1.662	2.834	0.541	-1.690	2.833	0.716	-2675	340	15614	1404
C4	0.230	2.280	-0.980	0.230	2.280	-0.980	72	-97	-423	0
C5	1.240	2.755	0.010	1.240	2.755	0.010	-54	0	-32	0
C6	0.794	1.313	0.037	0.794	1.313	0.037	42	14	-77	0
C7	1.708	0.267	-0.448	1.708	0.267	-0.448	-32	9	63	0
C8	1.647	-1.057	-0.230	1.647	-1.057	-0.230	22	-33	-18	0
C9	0.682	-1.847	0.515	0.682	-1.847	0.515	20	-32	2	0
C10	0.757	-3.213	0.669	0.757	-3.213	0.669	-9	43	-3	0
C11	-0.313	-3.759	1.421	-0.313	-3.759	1.421	-3	-20	0	0
C12	-1.196	-2.803	1.832	-1.196	-2.803	1.832	10	3	11	0
S13	-0.727	-1.241	1.311	-0.727	-1.241	1.311	-7	-15	3	0
H14	-3.310	1.496	-1.301	-3.310	1.496	-1.301	-29	6	-8	0
H15	-1.968	1.244	-2.450	-1.968	1.244	-2.450	-54	-77	-7	0
H16	-1.906	0.501	-0.815	-1.906	0.501	-0.815	5	-60	20	0
H17	0.517	2.171	-2.018	0.517	2.171	-2.018	87	-24	40	0
H18	0.876	3.373	0.818	0.876	3.373	0.818	37	21	21	0
H19	2.230	2.976	-0.358	2.230	2.976	-0.358	15	11	28	0
H20	0.119	1.085	0.848	0.119	1.085	0.848	10	-50	26	0
H21	2.527	0.620	-1.066	2.527	0.620	-1.066	-5	15	-4	0
H22	2.428	-1.661	-0.679	2.428	-1.661	-0.679	-21	7	9	0
H23	1.561	-3.796	0.246	1.561	-3.796	0.246	7	4	-2	0
H24	-0.422	-4.808	1.647	-0.422	-4.808	1.647	-3	12	0	0
H25	-2.090	-2.927	2.419	-2.090	-2.927	2.419	-9	-1	-1	0

Sum of the work: 1404 meV. Energy above the relaxed shape: 1155 meV

**O[C@@H](Cc1ccco1)[C@@H]1CO1**

atom	x (Å)	y (Å)	z (Å)	x0 (Å)	y0 (Å)	z0 (Å)	Fx (meV/Å)	Fy (meV/Å)	Fz (meV/Å)	work (meV)
O1	2.485	-0.916	-0.821	2.429	-0.993	-0.848	-751	429	-1783	29
C2	1.106	-0.746	-0.204	1.185	-0.714	-0.242	5199	2474	-3655	314
C3	0.988	0.848	0.012	1.057	0.785	0.051	9602	-4238	-2219	421
C4	-0.078	1.067	0.693	-0.150	1.121	0.847	-13193	6050	7905	1247
C5	-1.324	1.925	0.562	-1.260	1.860	0.603	4728	-1810	-3002	149
C6	-2.066	1.785	1.703	-2.075	1.772	1.779	-6541	2951	354	24
C7	-1.469	0.996	2.548	-1.398	0.981	2.644	1678	-1149	3516	237
O8	-0.262	0.678	2.137	-0.221	0.571	2.095	2977	-1678	-3306	220
C9	0.207	-1.182	-1.212	0.049	-1.184	-1.119	-8494	1144	2214	773
C10	0.060	-2.283	-2.070	0.204	-2.314	-2.025	5558	-2332	-1145	411
O11	0.229	-0.832	-2.581	0.275	-0.963	-2.518	551	-1881	605	155
H12	2.419	-0.702	-1.832	2.340	-0.728	-1.770	-136	-510	2820	99
H13	1.216	-1.320	0.648	1.163	-1.265	0.699	-574	-885	1855	38
H14	1.099	1.285	-0.971	1.015	1.331	-0.893	-379	284	13	23
H15	2.010	1.022	0.603	1.960	1.097	0.578	-2015	48	-1155	67
H16	-1.496	2.519	-0.364	-1.470	2.402	-0.302	-133	-658	1014	68
H17	-3.163	2.235	1.969	-3.030	2.234	1.955	3005	-1047	-1051	208
H18	-1.605	0.703	3.612	-1.598	0.630	3.638	-434	350	-1169	-29
H19	-0.935	-0.971	-0.729	-0.947	-0.918	-0.784	2568	33	-1119	16
H20	-0.773	-2.919	-2.401	-0.673	-2.860	-2.346	178	969	460	50
H21	1.206	-2.886	-1.989	1.145	-2.846	-2.039	-3393	1456	-1151	161

Sum of the work: 4681 meV. Energy above the relaxed shape: 4949 meV

**CC(=O)N/C=C/[C@@H](O)Br**

atom	x (Å)	y (Å)	z (Å)	x0 (Å)	y0 (Å)	z0 (Å)	Fx (meV/Å)	Fy (meV/Å)	Fz (meV/Å)	work (meV)
C1	-2.007	2.617	0.584	-2.035	2.656	0.549	-2227	2810	-3058	139
C2	-1.312	1.676	-0.352	-1.316	1.666	-0.327	-119	-21	2207	28
O3	-1.446	1.677	-1.542	-1.422	1.652	-1.535	135	-160	-901	0
N4	-0.562	0.767	0.366	-0.541	0.749	0.348	213	-646	-3292	38
C5	0.140	-0.235	-0.306	0.156	-0.255	-0.306	57	50	669	0
C6	0.935	-1.092	0.326	0.935	-1.146	0.312	744	-1685	-2656	64
C7	1.684	-2.191	-0.463	1.639	-2.194	-0.447	-2539	1322	1324	66
O8	2.962	-2.206	-0.093	2.970	-2.229	-0.078	2265	-1315	-380	21
Br9	0.825	-3.972	-0.048	0.800	-3.974	-0.053	3	51	10	0
H10	-2.026	3.674	0.046	-2.020	3.626	0.062	110	-2082	1124	59
H11	-3.094	2.349	0.633	-3.074	2.343	0.647	969	43	109	10
H12	-1.609	2.756	1.538	-1.599	2.737	1.542	721	-127	1433	8
H13	-0.489	0.819	1.327	-0.479	0.812	1.348	45	269	1958	20
H14	-0.019	-0.271	-1.369	0.006	-0.251	-1.376	-64	146	-155	1
H15	1.091	-1.133	1.351	1.083	-1.142	1.384	204	158	1734	27
H16	1.515	-2.118	-1.509	1.490	-2.103	-1.521	-144	83	-890	8
H17	3.396	-2.957	-0.576	3.404	-2.944	-0.550	-371	1106	765	16

Sum of the work: 505 meV. Energy above the relaxed shape: 518 meV